Computed tautomeric equilibria (gas phase, 298.15 K, ±1.9 kJ/mol):

tautomer A	tautomer B	ΔH (A to B) (kJ/mol)	ΔG (A to B) (kJ/mol)
C#CCNC(O)=C(S)CC	C#CCNC(=O)C(S)CC	-97	-97
C#CCNC(O)C(=S)CC	C#CCNC(=O)C(S)CC	-104	-106
C#CCNC(O)C(S)=CC	C#CCNC(=O)C(S)CC	-106	-107
C#CCN=C(O)C(S)CC	C#CCNC(=O)C(S)CC	-60	-64
C=C(O)C(O)=CC(C)(C)C	CC(=O)C(=O)CC(C)(C)C	-83	-86
CC(=O)C(O)=CC(C)(C)C	CC(=O)C(=O)CC(C)(C)C	-9	-11
C=C(O)C(=O)CC(C)(C)C	CC(=O)C(=O)CC(C)(C)C	-20	-24
O=C1CC=c2ccc(C(=O)O)cc2=N1	O=C(O)c1ccc2ccc(O)nc2c1	-153	-149
O=C(O)c1ccc2ccc(=O)[nH]c2c1	O=C(O)c1ccc2ccc(O)nc2c1	11	12
CC(O)=NC(S)N=C(O)c1ccccc1	CC(=O)NC(S)NC(=O)c1ccccc1	-89	-93
CC(O)=NC(S)NC(=O)c1ccccc1	CC(=O)NC(S)NC(=O)c1ccccc1	-36	-40
CC(=O)NC(S)N=C(O)c1ccccc1	CC(=O)NC(S)NC(=O)c1ccccc1	-33	-35
C=C(O)NC(S)NC(=O)c1ccccc1	CC(=O)NC(S)NC(=O)c1ccccc1	-98	-103
C=C(O)OC1CCCC(F)O1	CC(=O)OC1CCCC(F)O1	-106	-108
[O-][NH+](O)C1=CC(Br)CO1	O=[N+]([O-])C1CC(Br)CO1	-149	-147
[O-][N+](O)=C1CC(Br)CO1	O=[N+]([O-])C1CC(Br)CO1	-63	-64
COC=C(O)OP(=O)(O)O	COCC(=O)OP(=O)(O)O	-85	-87